Conformers, computed (isolated molecules, atoms numbered as in the SMILES, hydrogens last, machine-learned potential, ±0.1 kcal/mol)

C=CC/C(=N\CCCO)OC

conformer: shape | ΔE (kcal/mol)
1: C1-C2-C3-C4 3°; C2-C3-C4-N5 -82°; C4-N5-C6-C7 138°; N5-C6-C7-C8 59°; C6-C7-C8-O9 -70°; hydrogen bond O9-H···N5 1.96 Å | 0.00
2: C1-C2-C3-C4 -116°; C2-C3-C4-N5 -77°; C4-N5-C6-C7 -144°; N5-C6-C7-C8 -60°; C6-C7-C8-O9 69°; hydrogen bond O9-H···N5 1.95 Å | 0.80
3: C1-C2-C3-C4 -116°; C2-C3-C4-N5 -85°; C4-N5-C6-C7 135°; N5-C6-C7-C8 60°; C6-C7-C8-O9 -69°; hydrogen bond O9-H···N5 1.95 Å | 0.85
4: C1-C2-C3-C4 -123°; C2-C3-C4-N5 166°; C4-N5-C6-C7 162°; N5-C6-C7-C8 57°; C6-C7-C8-O9 -71°; hydrogen bond O9-H···N5 1.95 Å | 1.40

C=CC/C(=N/CCO)OC

1: C1-C2-C3-C4 -8°; C2-C3-C4-N5 100°; C4-N5-C6-C7 179°; N5-C6-C7-O8 -56°; C6-C7-O8-H20 50°; hydrogen bond O8-H···N5 2.26 Å | 0.00
2: C1-C2-C3-C4 7°; C2-C3-C4-N5 -102°; C4-N5-C6-C7 -174°; N5-C6-C7-O8 -56°; C6-C7-O8-H20 48°; hydrogen bond O8-H···N5 2.26 Å | 0.09
3: C1-C2-C3-C4 -129°; C2-C3-C4-N5 -99°; C4-N5-C6-C7 -174°; N5-C6-C7-O8 -55°; C6-C7-O8-H20 48°; hydrogen bond O8-H···N5 2.24 Å | 0.29
4: C1-C2-C3-C4 -128°; C2-C3-C4-N5 -2°; C4-N5-C6-C7 -170°; N5-C6-C7-O8 -56°; C6-C7-O8-H20 48°; hydrogen bond O8-H···N5 2.25 Å | 0.71

C=CC/C(=N\CCO)OC

1: C1-C2-C3-C4 -123°; C2-C3-C4-N5 93°; C4-N5-C6-C7 -167°; N5-C6-C7-O8 -56°; C6-C7-O8-H20 47°; hydrogen bond O8-H···N5 2.25 Å | 0.00
2: C1-C2-C3-C4 -116°; C2-C3-C4-N5 -91°; C4-N5-C6-C7 177°; N5-C6-C7-O8 57°; C6-C7-O8-H20 -49°; hydrogen bond O8-H···N5 2.27 Å | 0.75
3: C1-C2-C3-C4 -117°; C2-C3-C4-N5 -91°; C4-N5-C6-C7 176°; N5-C6-C7-O8 -58°; C6-C7-O8-H20 51°; hydrogen bond O8-H···N5 2.30 Å | 0.80
4: C1-C2-C3-C4 -125°; C2-C3-C4-N5 179°; C4-N5-C6-C7 -173°; N5-C6-C7-O8 -56°; C6-C7-O8-H20 48°; hydrogen bond O8-H···N5 2.26 Å | 1.17

C=CC/C(=N\CF)OC

1: C1-C2-C3-C4 123°; C2-C3-C4-N5 -94°; C4-N5-C6-F7 -70°; C3-C4-O8-C9 -177° | 0.00
2: C1-C2-C3-C4 123°; C2-C3-C4-N5 -89°; C4-N5-C6-F7 -67°; C3-C4-O8-C9 -176° | 0.03
3: C1-C2-C3-C4 -117°; C2-C3-C4-N5 110°; C4-N5-C6-F7 -58°; C3-C4-O8-C9 178° | 0.12
4: C1-C2-C3-C4 -1°; C2-C3-C4-N5 -82°; C4-N5-C6-F7 -179°; C3-C4-O8-C9 -178° | 0.16
5: C1-C2-C3-C4 -116°; C2-C3-C4-N5 -95°; C4-N5-C6-F7 -71°; C3-C4-O8-C9 -176° | 0.81

C=CC/C(=N/COC(C)=O)OC

1: C1-C2-C3-C4 -15°; C2-C3-C4-N5 96°; C4-N5-C6-O7 156°; N5-C6-O7-C8 -75°; C6-O7-C8-C9 175° | 0.00
2: C1-C2-C3-C4 7°; C2-C3-C4-N5 -104°; C4-N5-C6-O7 175°; N5-C6-O7-C8 -78°; C6-O7-C8-C9 176° | 0.75
3: C1-C2-C3-C4 -128°; C2-C3-C4-N5 -98°; C4-N5-C6-O7 179°; N5-C6-O7-C8 -79°; C6-O7-C8-C9 175° | 0.90
4: C1-C2-C3-C4 -129°; C2-C3-C4-N5 -98°; C4-N5-C6-O7 179°; N5-C6-O7-C8 -179°; C6-O7-C8-C9 -178° | 1.58
5: C1-C2-C3-C4 -129°; C2-C3-C4-N5 -2°; C4-N5-C6-O7 -178°; N5-C6-O7-C8 -177°; C6-O7-C8-C9 -179° | 1.96

C=CC/C(=N\COC(C)=O)OC

1: C1-C2-C3-C4 124°; C2-C3-C4-N5 -80°; C4-N5-C6-O7 -126°; N5-C6-O7-C8 81°; C6-O7-C8-C9 -177° | 0.00
2: C1-C2-C3-C4 -116°; C2-C3-C4-N5 -79°; C4-N5-C6-O7 -125°; N5-C6-O7-C8 80°; C6-O7-C8-C9 -176° | 0.49
3: C1-C2-C3-C4 -117°; C2-C3-C4-N5 -78°; C4-N5-C6-O7 -125°; N5-C6-O7-C8 80°; C6-O7-C8-C9 -175° | 0.50
4: C1-C2-C3-C4 9°; C2-C3-C4-N5 -84°; C4-N5-C6-O7 170°; N5-C6-O7-C8 -76°; C6-O7-C8-C9 177° | 0.70
5: C1-C2-C3-C4 -121°; C2-C3-C4-N5 -91°; C4-N5-C6-O7 144°; N5-C6-O7-C8 -81°; C6-O7-C8-C9 177° | 0.94